Bonds broken and formed, calculated (isolated molecules, 298.15 K, bond dissociation enthalpies in kJ/mol, ±2 kJ/mol)

NC(C(=O)OCS)C(F)(F)F + C (methane) -> CC(=O)OCS + NCC(F)(F)F
Broken: C-C in NC(C(=O)OCS)C(F)(F)F 345.7, C-H in C (methane) 438.0
Formed: C-C in CC(=O)OCS 398.6, C-H in NCC(F)(F)F 391.6
ΔH = 783.7 - 790.2 = -6.5 kJ/mol